Tautomers (calculated, gas phase, 298.15 K, from a machine-learned potential, ±0.02 eV):

| tautomer A | tautomer B | ΔH (A to B) (eV) | ΔG (A to B) (eV) |
| --- | --- | --- | --- |
| C=CCC(N)(O)C=C(O)O | C=CCC(N)(O)CC(=O)O | -0.886 | -0.888 |
| O=C(C=C(O)O)CC1CC1 | O=C(O)CC(=O)CC1CC1 | -0.237 | -0.280 |
| O=C(O)C=C(O)CC1CC1 | O=C(O)CC(=O)CC1CC1 | 0.121 | 0.092 |
| OC(O)=CC(O)=CC1CC1 | O=C(O)CC(=O)CC1CC1 | -1.059 | -1.076 |
| O=C(O)CC(O)=CC1CC1 | O=C(O)CC(=O)CC1CC1 | -0.314 | -0.317 |